Conformers of C=C(/C=C\N)[N+](=O)[O-] (calculated, isolated molecules, atoms numbered as in the SMILES, hydrogens last, ±0.1 kcal/mol)

conformer  shape                                                                                 relative energy (kcal/mol)
1          C1-C2-C3-C4 32°; C3-C4-N5-H13 21°; C1-C2-N6-O7 -3°                                    0.00
2          C1-C2-C3-C4 164°; C3-C4-N5-H13 27°; C1-C2-N6-O7 142°; hydrogen bond N5-H···O7 1.97 Å  1.22